## Tautomers, calculated (gas phase, 298.15 K, ±1.5 kJ/mol)

tautomer A: tautomer B | ΔH (A to B) (kJ/mol) | ΔG (A to B) (kJ/mol)
NCCC(=CO)N=O: NCCC(C=O)=NO | -46.2 | -50.9
NCCC(C=O)N=O: NCCC(C=O)=NO | -87.2 | -84.6